# Electron affinities of radicals (computed, isolated molecules, 298.15 K, machine-learned potential, ±0.4 kcal/mol)

radical,anion,electron affinity (kcal/mol)
COC(=O)[C](O)O,COC(=O)[C-](O)O,18.8
COC(=O)C([O])O,COC(=O)C([O-])O,63.9